## Bond dissociation enthalpies (computed, isolated molecules, 298.15 K, some bonds left out, ±0.6 kcal/mol)

### O=C(NO)Nc1ccco1

{"bond": "C-H", "radicals_formed": "O=C(NO)Nc1[c]cco1 + [H]", "bond_dissociation_enthalpy_kcal_per_mol": 122.0}
{"bond": "C-H", "radicals_formed": "O=C(NO)Nc1cc[c]o1 + [H]", "bond_dissociation_enthalpy_kcal_per_mol": 120.9}
{"bond": "C-H", "radicals_formed": "O=C(NO)Nc1c[c]co1 + [H]", "bond_dissociation_enthalpy_kcal_per_mol": 119.8}
{"bond": "N-H", "radicals_formed": "O=C([N]c1ccco1)NO + [H]", "bond_dissociation_enthalpy_kcal_per_mol": 81.5}
{"bond": "N-H", "radicals_formed": "O=C([N]O)Nc1ccco1 + [H]", "bond_dissociation_enthalpy_kcal_per_mol": 80.7}
{"bond": "C-N", "radicals_formed": "O=[C]Nc1ccco1 + [NH]O", "bond_dissociation_enthalpy_kcal_per_mol": 77.9}
{"bond": "O-H", "radicals_formed": "[O]NC(=O)Nc1ccco1 + [H]", "bond_dissociation_enthalpy_kcal_per_mol": 75.0}
{"bond": "N-O", "radicals_formed": "[NH]C(=O)Nc1ccco1 + [OH]", "bond_dissociation_enthalpy_kcal_per_mol": 64.7}

### C(=Cc1cccc2nccnc12)c1nnsn1

{"bond": "C-C", "radicals_formed": "[CH]=Cc1cccc2nccnc12 + [c]1nnsn1", "bond_dissociation_enthalpy_kcal_per_mol": 123.5}
{"bond": "C-C", "radicals_formed": "[CH]=Cc1nnsn1 + [c]1cccc2nccnc12", "bond_dissociation_enthalpy_kcal_per_mol": 120.7}
{"bond": "C-H", "radicals_formed": "[c]1ccc(C=Cc2nnsn2)c2nccnc12 + [H]", "bond_dissociation_enthalpy_kcal_per_mol": 115.0}
{"bond": "C-H", "radicals_formed": "[c]1cc(C=Cc2nnsn2)c2nccnc2c1 + [H]", "bond_dissociation_enthalpy_kcal_per_mol": 113.0}
{"bond": "C-H", "radicals_formed": "[c]1ccc2nccnc2c1C=Cc1nnsn1 + [H]", "bond_dissociation_enthalpy_kcal_per_mol": 112.2}
{"bond": "C-H", "radicals_formed": "[C](=Cc1cccc2nccnc12)c1nnsn1 + [H]", "bond_dissociation_enthalpy_kcal_per_mol": 109.3}
{"bond": "C-H", "radicals_formed": "[c]1cnc2c(C=Cc3nnsn3)cccc2n1 + [H]", "bond_dissociation_enthalpy_kcal_per_mol": 106.5}
{"bond": "C-H", "radicals_formed": "[c]1cnc2cccc(C=Cc3nnsn3)c2n1 + [H]", "bond_dissociation_enthalpy_kcal_per_mol": 106.3}
{"bond": "C-H", "radicals_formed": "[C](=Cc1nnsn1)c1cccc2nccnc12 + [H]", "bond_dissociation_enthalpy_kcal_per_mol": 103.5}